Computed electron affinities of radicals (isolated molecules, 298.15 K, machine-learned potential, ±2 kJ/mol)

| radical | anion | electron affinity (kJ/mol) |
| --- | --- | --- |
| C=Cc1cccc(C(=O)O[CH]C=O)c1 | C=Cc1cccc(C(=O)O[CH-]C=O)c1 | 207.3 |
| C=CCCc1cccc([S])c1 | C=CCCc1cccc([S-])c1 | 231.3 |
| [CH2]S(=O)(=O)c1cc(SC)n[nH]1 | [CH2-]S(=O)(=O)c1cc(SC)n[nH]1 | 266.5 |
| CSC1=N[N]C(S(C)(=O)=O)=C1 | CSc1cc(S(C)(=O)=O)[n-]n1 | 338.2 |